**Bond lengths and angles of C[S@](=O)C/C(=N/O)C(N)=O, calculated (isolated molecules, atoms numbered as in the SMILES, hydrogens last)**

bond: length (Å)
- C1-S2: 1.789
- S2=O3: 1.495
- S2-C4: 1.821
- C4-C5: 1.498
- C5=N6: 1.295
- N6-O7: 1.352
- C5-C8: 1.495
- C8-N9: 1.340
- C8=O10: 1.235

angle: value (degrees)
- C1-S2-O3: 106.8
- C1-S2-C4: 98.1
- O3-S2-C4: 107.2
- S2-C4-C5: 117.8
- C4-C5-N6: 113.9
- C4-C5-C8: 122.5
- N6-C5-C8: 123.5
- C5-N6-O7: 119.0
- C5-C8-N9: 116.8
- C5-C8-O10: 120.1
- N9-C8-O10: 123.1